Bond dissociation enthalpy by substituent (computed, isolated molecules, 298.15 K, ±2 kJ/mol)

substituent,molecule,product,bond dissociation enthalpy (kJ/mol)
vinyl,C=CCNC(=O)C(N)C(C)C,[CH2]C=C + CC(C)C(N)C([NH])=O,345
ethynyl,C#CCNC(=O)C(N)C(C)C,C#C[CH2] + CC(C)C(N)C([NH])=O,353
isopropenyl,C=C(C)CNC(=O)C(N)C(C)C,[CH2]C(=C)C + CC(C)C(N)C([NH])=O,356
4-methoxyphenyl,COc1ccc(CNC(=O)C(N)C(C)C)cc1,[CH2]c1ccc(OC)cc1 + CC(C)C(N)C([NH])=O,358
formyl,CC(C)C(N)C(=O)NCC=O,CC(C)C(N)C([NH])=O + [CH2]C=O,381
mercapto,CC(C)C(N)C(=O)NCS,CC(C)C(N)C([NH])=O + [CH2]S,387
methoxycarbonyl,COC(=O)CNC(=O)C(N)C(C)C,[CH2]C(=O)OC + CC(C)C(N)C([NH])=O,392
acetamido,CC(=O)NCNC(=O)C(N)C(C)C,[CH2]NC(C)=O + CC(C)C(N)C([NH])=O,399
ethyl,CCCNC(=O)C(N)C(C)C,[CH2]CC + CC(C)C(N)C([NH])=O,410
benzyl,CC(C)C(N)C(=O)NCCc1ccccc1,CC(C)C(N)C([NH])=O + [CH2]Cc1ccccc1,415
trifluoromethyl,CC(C)C(N)C(=O)NCC(F)(F)F,CC(C)C(N)C([NH])=O + [CH2]C(F)(F)F,417
fluoro,CC(C)C(N)C(=O)NCF,CC(C)C(N)C([NH])=O + [CH2]F,431